Vibrations of CC(C)(C)c1cccnc1Br, C9H12BrN (computed, isolated molecules, harmonic)

Frequencies (harmonic, cm-1): 76, 94, 169, 172, 221, 222, 259, 303, 333, 350, 374, 381, 407, 477, 483, 552, 576, 650, 756, 762, 816, 860, 951, 952, 963, 964, 998, 1045, 1057, 1061, 1080, 1152, 1159, 1218, 1246, 1268, 1270, 1309, 1399, 1403, 1423, 1433, 1475, 1486, 1499, 1500, 1510, 1520, 1534, 1600, 1622, 3031, 3035, 3038, 3102, 3104, 3110, 3115, 3156, 3158, 3187, 3208, 3232
Zero-point energy: 502 kJ/mol
Entropy at 298.15 K (vibrations below 60 cm^-1 counted as 60): 430.7 J/(mol K)
Rotational constants (GHz): 0.951, 0.802, 0.481